## Bonds broken and formed, calculated (isolated molecules, 298.15 K, bond dissociation enthalpies in kcal/mol, ±0.5 kcal/mol)

O=C(CO)CC(F)(F)F + O -> O=C(O)CC(F)(F)F + CO: ΔH -4.1 kcal/mol
  broken: C-C in O=C(CO)CC(F)(F)F 82.4, O-H in O 118.6
  formed: C-O in O=C(O)CC(F)(F)F 109.1, C-H in CO 96.0